Computed heats of reaction (isolated molecules, 298.15 K, machine-learned potential, ±0.6 kcal/mol)

{"reaction": "C[Si](C)(C)C1CC=CC(=O)C1 + [H][H] → C[Si](C)(C)C1CCCC(=O)C1", "type": "hydrogenation of the C=C bond", "heat_of_reaction_kcal_per_mol": -25.3, "delta_g_kcal_per_mol": -16.5}